Conformers (computed, isolated molecules, atoms numbered as in the SMILES, hydrogens last, machine-learned potential, ±0.1 kcal/mol):

COC(=O)c1cccnc1NN:

| conformer | shape | ΔE (kcal/mol) |
| --- | --- | --- |
| 1 | C1-O2-C3-O4 0°; O2-C3-C5-C6 1°; N9-C10-N11-N12 5°; C10-N11-N12-H20 48°; hydrogen bond N11-H···O4 1.94 Å | 0.00 |
| 2 | C1-O2-C3-O4 0°; O2-C3-C5-C6 174°; N9-C10-N11-N12 -10°; C10-N11-N12-H20 73° | 2.46 |
| 3 | C1-O2-C3-O4 2°; O2-C3-C5-C6 25°; N9-C10-N11-N12 -146°; C10-N11-N12-H20 36°; hydrogen bond N12-H···O4 2.02 Å | 6.40 |

COC(=O)c1ccn(C(N)=O)c1:

| conformer | shape | ΔE (kcal/mol) |
| --- | --- | --- |
| 1 | C1-O2-C3-O4 0°; O2-C3-C5-C6 -2°; C7-N8-C9-N10 -171°; N8-C9-N10-H18 172° | 0.00 |
| 2 | C1-O2-C3-O4 0°; O2-C3-C5-C6 -179°; C7-N8-C9-N10 -170°; N8-C9-N10-H18 27° | 0.20 |
| 3 | C1-O2-C3-O4 1°; O2-C3-C5-C6 0°; C7-N8-C9-N10 -11°; N8-C9-N10-H18 -172° | 0.62 |

COC(=O)c1ccn(C(N)=O)c1/C(S)=N/O:

| conformer | shape | ΔE (kcal/mol) |
| --- | --- | --- |
| 1 | C1-O2-C3-O4 0°; O2-C3-C5-C6 2°; C7-N8-C9-N10 162°; N8-C9-N10-H22 -176°; N8-C12-C13-S14 -93°; hydrogen bond N10-H···N15 2.13 Å | 0.00 |
| 2 | C1-O2-C3-O4 1°; O2-C3-C5-C6 180°; C7-N8-C9-N10 161°; N8-C9-N10-H22 -16°; N8-C12-C13-S14 -90°; hydrogen bond N10-H···N15 2.16 Å | 0.25 |
| 3 | C1-O2-C3-O4 0°; O2-C3-C5-C6 1°; C7-N8-C9-N10 161°; N8-C9-N10-H22 -176°; N8-C12-C13-S14 96° | 0.78 |